Bonds broken and formed (calculated, gas phase, 298.15 K, bond dissociation enthalpies in kcal/mol, ±0.6 kcal/mol):

CN(C)C1CC(C#N)C(=O)O1 + methane (C) → CC1CC(N(C)C)OC1=O + hydrogen cyanide (C#N)
Broken: C-C in CN(C)C1CC(C#N)C(=O)O1 109.6, C-H in methane (C) 104.7
Formed: C-C in CC1CC(N(C)C)OC1=O 84.4, C-H in hydrogen cyanide (C#N) 126.3
ΔH = 214.3 - 210.7 = 3.6 kcal/mol

CN(C)C1CC(C=O)C(=O)O1 + chloromethane (CCl) → acetaldehyde (CC=O) + CN(C)C1CC(Cl)C(=O)O1
Broken: C-C in CN(C)C1CC(C=O)C(=O)O1 77.1, C-Cl in chloromethane (CCl) 83.6
Formed: C-C in acetaldehyde (CC=O) 84.4, C-Cl in CN(C)C1CC(Cl)C(=O)O1 75.0
ΔH = 160.7 - 159.4 = 1.3 kcal/mol